## Binding of pairs of molecules (computed, gas phase, best geometry found, against the relaxed molecules far apart, machine-learned potential, ±0.1 kcal/mol)

pair: energy gained on contact (kcal/mol), closest contact
CSC with N#Cc1ccccc1: 5.0, H···N 2.61 Å
O/N=C/CF with Clc1ccccc1: 4.3, H···C 2.85 Å

22
CSC and N#Cc1ccccc1, energy gained on contact 5.0 kcal/mol
C -1.17 -2.37 -2.47
S -0.80 -0.63 -2.70
C -2.36 0.06 -2.11
H -1.39 -2.58 -1.43
H -0.29 -2.93 -2.77
H -2.01 -2.67 -3.10
H -2.27 1.14 -2.14
H -3.18 -0.24 -2.77
H -2.56 -0.27 -1.10
N -1.46 -1.57 0.98
C -0.60 -0.82 1.17
C 0.46 0.12 1.41
C 1.18 0.64 0.33
C 2.20 1.54 0.57
C 2.50 1.93 1.87
C 1.78 1.41 2.94
C 0.76 0.51 2.72
H 0.92 0.32 -0.67
H 2.76 1.95 -0.26
H 3.30 2.64 2.05
H 2.02 1.72 3.95
H 0.19 0.09 3.54

21
O/N=C/CF and Clc1ccccc1, energy gained on contact 4.3 kcal/mol
O -1.37 2.42 0.72
N -0.89 2.38 -0.59
C 0.14 1.63 -0.68
C 0.75 1.45 -2.02
F 2.09 1.81 -1.96
H -2.10 3.04 0.66
H 0.56 1.13 0.19
H 0.25 2.07 -2.75
H 0.71 0.40 -2.32
Cl -0.91 -2.09 -2.10
C -0.40 -1.69 -0.49
C -1.34 -1.21 0.42
C -0.92 -0.87 1.70
C 0.41 -1.01 2.07
C 1.34 -1.49 1.15
C 0.94 -1.84 -0.14
H -2.37 -1.09 0.12
H -1.64 -0.48 2.41
H 0.73 -0.75 3.06
H 2.38 -1.60 1.42
H 1.64 -2.21 -0.87